Bond dissociation enthalpy by substituent (calculated, isolated molecules, 298.15 K, ±0.02 eV)

substituent	molecule	product	bond dissociation enthalpy (eV)
carbamoyl	CSc1cc(C(N)=O)ccn1	CSc1[c]c(C(N)=O)ccn1 + [H]	4.842
tert-butyl	CSc1cc(C(C)(C)C)ccn1	CSc1[c]c(C(C)(C)C)ccn1 + [H]	4.874
dimethylamino	CSc1cc(N(C)C)ccn1	CSc1[c]c(N(C)C)ccn1 + [H]	4.877
acetyl	CSc1cc(C(C)=O)ccn1	CSc1[c]c(C(C)=O)ccn1 + [H]	4.886
methylthio	CSc1ccnc(SC)c1	CSc1[c]c(SC)ncc1 + [H]	4.902
cyclopropyl	CSc1cc(C2CC2)ccn1	CSc1[c]c(C2CC2)ccn1 + [H]	4.904
vinyl	C=Cc1ccnc(SC)c1	C=Cc1[c]c(SC)ncc1 + [H]	4.915
phenyl	CSc1cc(-c2ccccc2)ccn1	CSc1[c]c(-c2ccccc2)ccn1 + [H]	4.917
aminomethyl	CSc1cc(CN)ccn1	CSc1[c]c(CN)ccn1 + [H]	4.918
methyl	CSc1cc(C)ccn1	CSc1[c]c(C)ccn1 + [H]	4.922
benzyl	CSc1cc(Cc2ccccc2)ccn1	CSc1[c]c(Cc2ccccc2)ccn1 + [H]	4.922
hydroxymethyl	CSc1cc(CO)ccn1	CSc1[c]c(CO)ccn1 + [H]	4.923
methoxy	COc1ccnc(SC)c1	COc1[c]c(SC)ncc1 + [H]	4.927
acetoxy	CSc1cc(OC(C)=O)ccn1	CSc1[c]c(OC(C)=O)ccn1 + [H]	4.946
formyl	CSc1cc(C=O)ccn1	CSc1[c]c(C=O)ccn1 + [H]	4.949
methoxycarbonyl	COC(=O)c1ccnc(SC)c1	COC(=O)c1[c]c(SC)ncc1 + [H]	4.970
carboxy	CSc1cc(C(=O)O)ccn1	CSc1[c]c(C(=O)O)ccn1 + [H]	4.976
trifluoromethyl	CSc1cc(C(F)(F)F)ccn1	CSc1[c]c(C(F)(F)F)ccn1 + [H]	4.989
cyano	CSc1cc(C#N)ccn1	CSc1[c]c(C#N)ccn1 + [H]	4.999
nitro	CSc1cc([N+](=O)[O-])ccn1	CSc1[c]c([N+](=O)[O-])ccn1 + [H]	5.053

substituent	molecule	product	bond dissociation enthalpy (eV)
acetamido	CC(=O)NCCCCCNC(C)=O	CC(=O)NC[CH]CCCNC(C)=O + [H]	4.189
amino	CC(=O)NCCCCCN	CC(=O)NC[CH]CCCN + [H]	4.195
hydroxy	CC(=O)NCCCCCO	CC(=O)NC[CH]CCCO + [H]	4.215
acetoxy	CC(=O)NCCCCCOC(C)=O	CC(=O)NC[CH]CCCOC(C)=O + [H]	4.220
dimethylamino	CC(=O)NCCCCCN(C)C	CC(=O)NC[CH]CCCN(C)C + [H]	4.223
phenyl	CC(=O)NCCCCCc1ccccc1	CC(=O)NC[CH]CCCc1ccccc1 + [H]	4.224
methylsulfonyl	CC(=O)NCCCCCS(C)(=O)=O	CC(=O)NC[CH]CCCS(C)(=O)=O + [H]	4.236
carboxy	CC(=O)NCCCCCC(=O)O	CC(=O)NC[CH]CCCC(=O)O + [H]	4.242
ethynyl	C#CCCCCCNC(C)=O	C#CCCC[CH]CNC(C)=O + [H]	4.254
formyl	CC(=O)NCCCCCC=O	CC(=O)NC[CH]CCCC=O + [H]	4.275
hydroxymethyl	CC(=O)NCCCCCCO	CC(=O)NC[CH]CCCCO + [H]	4.277
cyclopropyl	CC(=O)NCCCCCC1CC1	CC(=O)NC[CH]CCCC1CC1 + [H]	4.282
trifluoromethyl	CC(=O)NCCCCCC(F)(F)F	CC(=O)NC[CH]CCCC(F)(F)F + [H]	4.286
mercapto	CC(=O)NCCCCCS	CC(=O)NC[CH]CCCS + [H]	4.286
tert-butyl	CC(=O)NCCCCCC(C)(C)C	CC(=O)NC[CH]CCCC(C)(C)C + [H]	4.297
methyl	CCCCCCNC(C)=O	CCCC[CH]CNC(C)=O + [H]	4.298
isopropyl	CC(=O)NCCCCCC(C)C	CC(=O)NC[CH]CCCC(C)C + [H]	4.304
carbamoyl	CC(=O)NCCCCCC(N)=O	CC(=O)NC[CH]CCCC(N)=O + [H]	4.307
bromo	CC(=O)NCCCCCBr	CC(=O)NC[CH]CCCBr + [H]	4.310
ethyl	CCCCCCCNC(C)=O	CCCCC[CH]CNC(C)=O + [H]	4.324

substituent	molecule	product	bond dissociation enthalpy (eV)
carboxymethyl	O=C(O)CC(Cl)CCC(F)(F)F	O=C(O)CC(Cl)C[CH]C(F)(F)F + [H]	4.426
methyl	CC(Cl)CCC(F)(F)F	CC(Cl)C[CH]C(F)(F)F + [H]	4.441
dihydroxyboryl	OB(O)C(Cl)CCC(F)(F)F	OB(O)C(Cl)C[CH]C(F)(F)F + [H]	4.444
H	FC(F)(F)CCCCl	FC(F)(F)[CH]CCCl + [H]	4.444
allyl	C=CCC(Cl)CCC(F)(F)F	C=CCC(Cl)C[CH]C(F)(F)F + [H]	4.444
fluoromethyl	FCC(Cl)CCC(F)(F)F	FCC(Cl)C[CH]C(F)(F)F + [H]	4.448